Pair of linked rings of single atoms of Be and O, Be12O12, calculated

Start (Å):
Be (3.11, -0.06, 0.00); Be (2.51, 1.40, 0.02); Be (1.52, 2.47, 0.05); Be (-0.02, 2.93, -0.04); Be (-1.59, 2.55, 0.09); Be (-2.41, 1.46, -0.03); Be (-2.85, -0.01, -0.02); Be (-2.57, -1.51, -0.09); Be (-1.62, -2.55, 0.06); Be (-0.02, -3.06, 0.01); Be (1.50, -2.44, -0.07); Be (2.51, -1.43, 0.04); O (6.05, 0.07, -0.02); O (5.51, -0.02, 1.47); O (4.62, 0.01, 2.41); O (3.04, -0.06, 2.90); O (1.55, -0.00, 2.57); O (0.58, -0.07, 1.38); O (0.18, 0.07, -0.07); O (0.61, -0.07, -1.45); O (1.58, 0.11, -2.58); O (3.05, 0.06, -2.82); O (4.56, -0.07, -2.48); O (5.57, 0.02, -1.49)

Relaxed: Be12O3, O3 and 3 O2 (oxygen)
Energy released: 49.8 eV, ±2%

Heated to 2200 K, 1.5 ps at each temperature: 2 Be3O3, Be2O2, 2 Be2O and O2 (oxygen)

---

Pair of linked rings of single atoms of H, O and S, H6S7O10

Start (Å):
O 2.24 1.52 0.06
S 1.35 2.24 0.00
H 0.03 2.57 -0.02
O -1.45 2.47 0.10
H -2.40 1.29 -0.09
H -2.62 -0.00 -0.01
O -2.23 -1.35 0.01
S -1.30 -2.42 -0.01
H 0.06 -2.62 0.01
O 1.35 -2.28 -0.08
O 2.33 -1.32 0.11
S 5.57 -0.02 0.07
O 5.16 0.10 1.36
O 4.11 0.08 2.28
H 2.75 0.00 2.72
S 1.43 -0.04 2.43
O 0.44 0.01 1.33
S 0.10 -0.00 -0.04
O 0.46 -0.04 -1.29
H 1.41 -0.14 -2.42
S 2.77 -0.06 -2.65
S 4.12 0.03 -2.26
O 5.13 0.11 -1.40

Relaxed: H2S3O4, HS3O, HSO, H2 and 2 O2 (oxygen)
Energy released: 46.6 eV, ±2%

Relaxed positions (Å):
O (1.56, 2.71, -0.07); S (0.24, 2.63, 0.55); H (-1.04, 3.95, -0.57); O (-0.90, 2.99, -0.57); H (-3.75, -0.88, -0.15); H (-3.15, -1.31, -0.20); O (-0.73, -2.40, -0.47); S (0.22, -2.95, -1.50); H (1.09, -1.93, -1.74); O (3.21, -2.80, 0.18); O (3.33, -2.12, 1.18); S (5.02, 0.38, -0.74); O (4.54, 1.05, 2.69); O (3.92, 0.33, 3.44); H (1.78, -0.59, 2.10); S (0.97, 0.29, 2.71); O (-0.39, -0.01, 1.75); S (-0.28, 0.42, 0.18); O (1.01, 0.00, -0.35); H (2.45, 1.09, -1.39); S (3.38, 1.02, -2.37); S (3.16, -0.72, -3.20); O (5.20, -1.01, -1.23)

Heated to 2200 K, 1.5 ps at each temperature: HSO2, SO2, HSO, HS2, H2 and 4 other small pieces

---

Spiral of single atoms of H, H28

Start (Å):
H -1.07 -0.09 -0.05
H -0.97 -1.35 0.06
H 0.11 -1.79 0.02
H 1.30 -1.62 0.13
H 2.19 -0.70 0.00
H 2.43 0.54 0.04
H 1.97 1.75 -0.01
H 1.21 2.55 0.03
H 0.09 3.01 -0.05
H -1.21 2.93 -0.12
H -2.37 2.35 -0.08
H -3.31 1.40 -0.04
H -3.53 0.24 -0.00
H -3.78 -1.01 0.00
H -3.15 -2.11 -0.03
H -2.45 -3.14 0.03
H -1.34 -3.76 -0.05
H -0.16 -4.09 0.03
H 1.07 -4.22 -0.01
H 2.31 -3.81 0.02
H 3.32 -3.04 -0.03
H 4.17 -2.19 -0.00
H 4.60 -0.99 0.05
H 4.66 0.17 -0.09
H 4.77 1.43 0.08
H 4.32 2.51 -0.04
H 3.52 3.71 -0.03
H 2.65 4.60 0.02

Relaxed: 14 H2 (hydrogen)
Energy released: 2480 kJ/mol, ±2%

Relaxed positions (Å):
H -1.65 0.20 -0.04
H -1.77 -0.52 0.11
H 0.58 -2.36 0.13
H 1.17 -2.79 0.29
H 2.86 -0.45 -0.01
H 3.46 -0.03 0.09
H 2.11 2.45 0.03
H 1.81 3.12 0.08
H -0.78 4.04 -0.20
H -1.23 4.63 -0.16
H -3.60 2.89 -0.09
H -4.23 2.50 -0.08
H -5.00 -0.21 0.01
H -5.67 -0.55 0.02
H -4.08 -3.02 -0.03
H -3.94 -3.74 0.07
H -1.47 -5.02 -0.21
H -0.87 -5.37 0.05
H 1.91 -5.73 -0.13
H 2.56 -5.99 0.13
H 4.34 -3.72 -0.03
H 4.77 -3.12 -0.07
H 6.52 -0.81 0.10
H 6.40 -0.22 -0.34
H 5.56 2.47 0.23
H 5.05 2.92 -0.06
H 3.43 5.49 0.03
H 3.12 6.16 -0.05

---

Stick-man of single atoms of H and N, H9N9

Start (Å):
H (0.54, 1.01, 0.07); H (-0.52, 1.10, -0.09); H (-1.22, -0.02, -0.06); H (-0.69, -1.03, 0.11); H (0.51, -1.05, 0.02); N (0.06, -2.36, -0.01); N (0.02, -3.43, 0.09); N (0.06, -4.71, -0.03); H (-2.67, -0.21, 0.06); H (-1.82, -0.88, -0.02); H (1.81, -1.72, -0.03); H (2.75, -1.31, 0.00); N (-1.97, -7.70, -0.03); N (-1.45, -6.84, -0.09); N (-0.93, -5.85, -0.06); N (0.84, -5.99, 0.02); N (1.49, -6.86, -0.06); N (1.92, -7.75, -0.09)

Relaxed: N6, HN3 and 4 H2 (hydrogen)
Energy released: 2532 kJ/mol, ±2%

Relaxed positions (Å):
H 2.30 1.32 -0.53
H 2.10 2.02 -0.69
H -0.49 1.03 0.33
H -1.16 0.88 0.60
H -0.67 -1.29 0.02
N -1.09 -2.19 -0.20
N -0.21 -3.05 -0.29
N 0.48 -3.93 -0.40
H -3.60 -1.02 0.06
H -4.04 -0.43 0.17
H 2.05 -1.55 0.67
H 1.73 -1.06 1.14
N -0.13 -7.49 -0.77
N -1.03 -6.72 -0.36
N -1.89 -6.02 -0.14
N 0.69 -7.83 0.37
N 1.46 -8.74 0.01
N 2.22 -9.56 -0.18

Heated to 2200 K, 1.5 ps at each temperature: HN3, 4 H2 and 3 N2 (nitrogen)

---

Table of single atoms of Mg and O, Mg9O13

Start (Å):
O -4.15 -2.58 0.03
Mg -2.12 -2.70 -0.03
Mg -0.28 -2.75 0.09
Mg 1.73 -2.79 -0.07
Mg 3.64 -2.66 -0.00
O 4.09 -1.18 0.00
O 3.94 0.71 -0.02
Mg 4.11 2.71 0.05
Mg 2.10 2.66 0.06
Mg 0.13 2.52 -0.04
O -1.72 2.72 0.05
O -3.63 2.70 0.03
O -4.12 1.12 -0.05
O -4.08 -0.80 0.00
O -4.01 -2.58 -2.05
O -3.99 -2.75 -3.99
O -4.06 2.57 -1.92
Mg -3.97 2.76 -4.07
O 3.84 -2.66 -2.03
Mg 4.03 -2.59 -3.91
O 4.02 2.67 -2.11
O 4.03 2.59 -3.99

Relaxed: Mg9O13
Energy released: 62.1 eV, ±2%

Heated to 2200 K, 1.5 ps at each temperature: Mg9O11 and O2

---

Tree of single atoms of H, Na and O, Na4H4O4

Start (Å):
O (0.03, 0.05, -0.05); H (0.08, 1.44, 0.01); O (-0.09, 2.94, -0.13); H (0.06, 4.41, -0.06); H (0.12, 5.93, -0.06); O (-0.04, 7.34, -0.00); Na (-3.22, 3.14, -0.04); Na (-1.55, 2.61, -0.04); H (1.55, 2.77, -0.01); Na (3.20, 3.19, 0.07); Na (-2.14, 5.72, -0.01); O (2.15, 5.83, -0.05)

Relaxed: Na4H4O4
Energy released: 23.6 eV, ±2%